Torsional profiles, calculated (gas phase, the rest relaxed at each angle, atoms numbered as in the SMILES, hydrogens last, ±0.4 kJ/mol)

**Cc1ccc([C@@H]2CC[C@@H](C(F)(F)F)C2=O)cc1**

C4-C5-C6-C7 angle (degrees)  energy (kJ/mol)
0                            0.5
30                           1.7
60                           0.2
90                           1.0
120                          4.2
150                          4.3
180                          0.6
210                          1.6
240                          0.1
270                          0.8
300                          4.0
330                          4.1

**COc1cc(CC#N)on1**

C4-C5-C6-C7 angle (degrees)  energy (kJ/mol)
0                            0.0
30                           2.3
60                           5.9
90                           5.7
120                          5.7
150                          8.8
180                          11.9
210                          8.8
240                          5.7
270                          5.7
300                          5.9
330                          2.3

**C=C/C=C/C=C/C#CC**

C3-C4-C5-C6 angle (degrees)  energy (kJ/mol)
0                            14.5
30                           14.0
60                           20.7
90                           31.5
120                          26.2
150                          7.8
180                          0.0
210                          7.8
240                          26.2
270                          31.5
300                          20.7
330                          14.0

**CCc1ccccn1**

C1-C2-C3-C4 angle (degrees)  energy (kJ/mol)
0                            2.9
30                           4.1
60                           3.0
90                           0.5
120                          0.3
150                          2.7
180                          3.7
210                          2.7
240                          0.3
270                          0.5
300                          3.0
330                          4.1